**Isomers of C8H14O2, computed (gas phase, 298.15 K, ±0.8 kJ/mol)**

{"isomer": "CCCO/C=C\\CC(C)=O", "delta_h_relative_to_the_lowest_isomer_listed_kj_per_mol": 0}
{"isomer": "CCCO/C=C/CC(C)=O", "delta_h_relative_to_the_lowest_isomer_listed_kj_per_mol": 0}